Calculated conformers of C[C@H]1CC[C@](O)(CN)CC[C@H]1CO[C@@H]1CCCCNC1 (gas phase, atoms numbered as in the SMILES, hydrogens last, machine-learned potential, ±0.4 kJ/mol):

{"conformer": "1", "shape": "C4-C5-O6-H29 -81°; C4-C5-C7-N8 69°; C5-C7-N8-H32 153°; C10-C11-C12-O13 -179°; C11-C12-O13-C14 -179°; hydrogen bond O6-H···N8 2.12 Å", "energy_above_the_lowest_kj_per_mol": 0.0}
{"conformer": "2", "shape": "C4-C5-O6-H29 -159°; C4-C5-C7-N8 172°; C5-C7-N8-H32 81°; C10-C11-C12-O13 -178°; C11-C12-O13-C14 178°; hydrogen bond O6-H···N8 2.23 Å", "energy_above_the_lowest_kj_per_mol": 1.3}
{"conformer": "3", "shape": "C4-C5-O6-H29 -77°; C4-C5-C7-N8 62°; C5-C7-N8-H32 160°; C10-C11-C12-O13 -47°; C11-C12-O13-C14 165°; hydrogen bond O6-H···N8 2.23 Å", "energy_above_the_lowest_kj_per_mol": 8.9}
{"conformer": "4", "shape": "C4-C5-O6-H29 80°; C4-C5-C7-N8 -58°; C5-C7-N8-H32 82°; C10-C11-C12-O13 -68°; C11-C12-O13-C14 -176°", "energy_above_the_lowest_kj_per_mol": 13.8}
{"conformer": "5", "shape": "C4-C5-O6-H29 71°; C4-C5-C7-N8 170°; C5-C7-N8-H32 -49°; C10-C11-C12-O13 -45°; C11-C12-O13-C14 178°", "energy_above_the_lowest_kj_per_mol": 14.6}